Computed conformers of CS(=O)(=O)[C@@H]1O[C@@H]1CCl (isolated molecules, atoms numbered as in the SMILES, hydrogens last, ±0.1 kcal/mol):

conformer	shape	relative energy (kcal/mol)
1	C1-S2-C5-O6 -63°; O6-C7-C8-Cl9 88°	0.00
2	C1-S2-C5-O6 -65°; O6-C7-C8-Cl9 -164°	0.38
3	C1-S2-C5-O6 156°; O6-C7-C8-Cl9 -160°	0.80